Reaction enthalpies from bond strengths, calculated (gas phase, 298.15 K, bond dissociation enthalpies in kJ/mol, machine-learned potential, ±2 kJ/mol)

N#CC1CCCCCCN1 + [H][H] → C#N + C1CCCNCCC1
Broken: C-C in N#CC1CCCCCCN1 468, H-H in [H][H] 435
Formed: C-H in C#N 528, C-H in C1CCCNCCC1 373
ΔH = 903 - 901 = 2 kJ/mol

CSC#CCc1ccc(C#N)cc1 + Cl → CSC#CC(Cl)c1ccc(C#N)cc1 + [H][H]
Broken: C-H in CSC#CCc1ccc(C#N)cc1 318, Cl-H in Cl 431
Formed: C-Cl in CSC#CC(Cl)c1ccc(C#N)cc1 240, H-H in [H][H] 435
ΔH = 749 - 675 = 74 kJ/mol

CSc1ccc2ccc(C(F)(F)F)cc2n1 + O → Oc1ccc2ccc(C(F)(F)F)cc2n1 + CS
Broken: C-S in CSc1ccc2ccc(C(F)(F)F)cc2n1 357, O-H in O 496
Formed: C-O in Oc1ccc2ccc(C(F)(F)F)cc2n1 483, S-H in CS 360
ΔH = 853 - 843 = 10 kJ/mol

CC#CNC(=S)NOC(F)(F)F + Cl → CC#CCl + NC(=S)NOC(F)(F)F
Broken: C-N in CC#CNC(=S)NOC(F)(F)F 463, Cl-H in Cl 431
Formed: C-Cl in CC#CCl 459, N-H in NC(=S)NOC(F)(F)F 419
ΔH = 894 - 878 = 16 kJ/mol

Cc1c[nH]c2cc(Cc3ccccc3)ccc12 + O → Cc1c[nH]c2cc(O)ccc12 + Cc1ccccc1
Broken: C-C in Cc1c[nH]c2cc(Cc3ccccc3)ccc12 380, O-H in O 496
Formed: C-O in Cc1c[nH]c2cc(O)ccc12 464, C-H in Cc1ccccc1 375
ΔH = 876 - 839 = 37 kJ/mol